Computed acidities (gas phase, 298.15 K, ±2 kJ/mol)

**CC(=O)NC(N)C(=O)NC[N+](=O)[O-]**

ion formed: atom | deprotonation enthalpy (kJ/mol)
- CC(=O)[N-]C(N)C(=O)NC[N+](=O)[O-]: N | 1418
- CC(=O)NC(N)C(=O)[N-]C[N+](=O)[O-]: N | 1419
- CC(=O)NC(N)C(=O)N[CH-][N+](=O)[O-]: C | 1440
- CC(=O)N[C-](N)C(=O)NC[N+](=O)[O-]: C | 1489
- [CH2-]C(=O)NC(N)C(=O)NC[N+](=O)[O-]: C | 1492
- CC(=O)NC([NH-])C(=O)NC[N+](=O)[O-]: N | 1520

**CC(=O)NC(N)C(=O)NC[SiH3]**

- CC(=O)[N-]C(N)C(=O)NC[SiH3]: N | 1444
- CC(=O)NC(N)C(=O)[N-]C[SiH3]: N | 1447
- [CH2-]C(=O)NC(N)C(=O)NC[SiH3]: C | 1519
- CC(=O)N[C-](N)C(=O)NC[SiH3]: C | 1535
- CC(=O)NC([NH-])C(=O)NC[SiH3]: N | 1557

**CC(=O)NC(N)C(=O)NCc1ccccc1**

- CC(=O)[N-]C(N)C(=O)NCc1ccccc1: N | 1441
- CC(=O)NC(N)C(=O)[N-]Cc1ccccc1: N | 1462
- [CH2-]C(=O)NC(N)C(=O)NCc1ccccc1: C | 1524
- CC(=O)N[C-](N)C(=O)NCc1ccccc1: C | 1532
- CC(=O)NC([NH-])C(=O)NCc1ccccc1: N | 1559

**CC(=O)NCNC(=O)C(N)C#N**

- CC(=O)NC[N-]C(=O)C(N)C#N: N | 1409
- CC(=O)NCNC(=O)[C-](N)C#N: C | 1417
- CC(=O)[N-]CNC(=O)C(N)C#N: N | 1434
- [CH2-]C(=O)NCNC(=O)C(N)C#N: C | 1498
- CC(=O)NCNC(=O)C([NH-])C#N: N | 1502

**CC(=O)NCNC(=O)C(N)C(C)=O**

- CC(=O)NCNC(=O)[C-](N)C(C)=O: C | 1412
- CC(=O)NC[N-]C(=O)C(N)C(C)=O: N | 1441
- CC(=O)[N-]CNC(=O)C(N)C(C)=O: N | 1462
- [CH2-]C(=O)C(N)C(=O)NCNC(C)=O: C | 1464

**CC(=O)NCNC(=O)C(N)C(C)C**

- CC(=O)NC[N-]C(=O)C(N)C(C)C: N | 1455
- CC(=O)[N-]CNC(=O)C(N)C(C)C: N | 1458
- [CH2-]C(=O)NCNC(=O)C(N)C(C)C: C | 1529
- CC(=O)NCNC(=O)[C-](N)C(C)C: C | 1537

**CC(=O)NCNC(=O)C(N)C(F)(F)F**

- CC(=O)NC[N-]C(=O)C(N)C(F)(F)F: N | 1422
- CC(=O)[N-]CNC(=O)C(N)C(F)(F)F: N | 1445
- CC(=O)NCNC(=O)[C-](N)C(F)(F)F: C | 1467
- [CH2-]C(=O)NCNC(=O)C(N)C(F)(F)F: C | 1515

**CC(=O)NCNC(=O)C(N)C=O**

- CC(=O)NCNC(=O)[C-](N)C=O: C | 1407
- CC(=O)NC[N-]C(=O)C(N)C=O: N | 1430
- CC(=O)[N-]CNC(=O)C(N)C=O: N | 1449
- [CH2-]C(=O)NCNC(=O)C(N)C=O: C | 1532